## Conformers, calculated (isolated molecules, atoms numbered as in the SMILES, hydrogens last, machine-learned potential, ±0.4 kJ/mol)

### CC[C@H](C)N(C)c1cnc(OC(F)(F)F)s1

conformer: shape | energy above the lowest (kJ/mol)
- 1: C1-C2-C3-C4 -176°; C2-C3-N5-C6 53°; C3-N5-C7-C8 148°; N9-C10-O11-C12 -7°; C10-O11-C12-F13 -177° | 0.0
- 2: C1-C2-C3-C4 -65°; C2-C3-N5-C6 66°; C3-N5-C7-C8 143°; N9-C10-O11-C12 -4°; C10-O11-C12-F13 -178° | 0.1
- 3: C1-C2-C3-C4 -180°; C2-C3-N5-C6 63°; C3-N5-C7-C8 7°; N9-C10-O11-C12 -5°; C10-O11-C12-F13 -178° | 2.6
- 4: C1-C2-C3-C4 179°; C2-C3-N5-C6 -150°; C3-N5-C7-C8 130°; N9-C10-O11-C12 -5°; C10-O11-C12-F13 -59° | 3.0
- 5: C1-C2-C3-C4 -177°; C2-C3-N5-C6 -99°; C3-N5-C7-C8 -138°; N9-C10-O11-C12 -4°; C10-O11-C12-F13 -60° | 6.8

### CC[C@H](C)[N@]1C[C@]1(/C=C/c1ccccn1)NC

- 1: C1-C2-C3-C4 -179°; C2-C3-N5-C6 -91°; C6-C7-C8-C9 74°; C8-C9-C10-C11 178°; C6-C7-N16-C17 73° | 0.0
- 2: C1-C2-C3-C4 -65°; C2-C3-N5-C6 -83°; C6-C7-C8-C9 -43°; C8-C9-C10-C11 -178°; C6-C7-N16-C17 79° | 6.2
- 3: C1-C2-C3-C4 -180°; C2-C3-N5-C6 -91°; C6-C7-C8-C9 -43°; C8-C9-C10-C11 -178°; C6-C7-N16-C17 77° | 6.9
- 4: C1-C2-C3-C4 57°; C2-C3-N5-C6 -83°; C6-C7-C8-C9 -45°; C8-C9-C10-C11 -179°; C6-C7-N16-C17 77° | 7.6

### CC[C@H](C)[N@]1C[C@]1(/C=C\c1ccccn1)NC

- 1: C1-C2-C3-C4 59°; C2-C3-N5-C6 -83°; C6-C7-C8-C9 -176°; C8-C9-C10-C11 168°; C6-C7-N16-C17 82°; hydrogen bond N16-H···N15 1.97 Å | 0.0
- 2: C1-C2-C3-C4 60°; C2-C3-N5-C6 -78°; C6-C7-C8-C9 -101°; C8-C9-C10-C11 36°; C6-C7-N16-C17 -175° | 5.1
- 3: C1-C2-C3-C4 -178°; C2-C3-N5-C6 -90°; C6-C7-C8-C9 -55°; C8-C9-C10-C11 172°; C6-C7-N16-C17 81° | 6.0
- 4: C1-C2-C3-C4 -180°; C2-C3-N5-C6 -91°; C6-C7-C8-C9 -52°; C8-C9-C10-C11 -33°; C6-C7-N16-C17 176° | 12.2
- 5: C1-C2-C3-C4 58°; C2-C3-N5-C6 -80°; C6-C7-C8-C9 -81°; C8-C9-C10-C11 177°; C6-C7-N16-C17 20° | 12.3

### CC[C@H](C)NC(=O)[C@H]1[C@H](NO)[C@H](C)C[C@]2(C)N[C@H]12

- 1: C1-C2-C3-C4 -174°; C2-C3-N5-C6 -155°; C3-N5-C6-O7 6°; N5-C6-C8-C9 81°; C8-C9-N10-O11 64°; hydrogen bond N10-H···N17 2.15 Å | 0.0
- 2: C1-C2-C3-C4 -177°; C2-C3-N5-C6 -97°; C3-N5-C6-O7 -4°; N5-C6-C8-C9 160°; C8-C9-N10-O11 62°; hydrogen bond N10-H···N17 2.19 Å | 8.6
- 3: C1-C2-C3-C4 -177°; C2-C3-N5-C6 -109°; C3-N5-C6-O7 7°; N5-C6-C8-C9 119°; C8-C9-N10-O11 178° | 14.5
- 4: C1-C2-C3-C4 -67°; C2-C3-N5-C6 -78°; C3-N5-C6-O7 -1°; N5-C6-C8-C9 149°; C8-C9-N10-O11 -42° | 17.1
- 5: C1-C2-C3-C4 -67°; C2-C3-N5-C6 -78°; C3-N5-C6-O7 -4°; N5-C6-C8-C9 154°; C8-C9-N10-O11 170° | 24.5

### CC[C@H](C)NC(=O)[C@@H]1[C@H](NO)[C@@H](C)C[C@]2(C)N[C@@H]12

- 1: C1-C2-C3-C4 -67°; C2-C3-N5-C6 -79°; C3-N5-C6-O7 -5°; N5-C6-C8-C9 -132°; C8-C9-N10-O11 55°; hydrogen bond N10-H···O7 2.13 Å | 0.0
- 2: C1-C2-C3-C4 -61°; C2-C3-N5-C6 -155°; C3-N5-C6-O7 -3°; N5-C6-C8-C9 -132°; C8-C9-N10-O11 55°; hydrogen bond N10-H···O7 2.13 Å | 1.7
- 3: C1-C2-C3-C4 -175°; C2-C3-N5-C6 -109°; C3-N5-C6-O7 -167°; N5-C6-C8-C9 -127°; C8-C9-N10-O11 55°; hydrogen bond N10-H···O7 2.17 Å | 8.3
- 4: C1-C2-C3-C4 -173°; C2-C3-N5-C6 -137°; C3-N5-C6-O7 174°; N5-C6-C8-C9 -150°; C8-C9-N10-O11 53°; hydrogen bond N10-H···O7 2.03 Å | 10.1
- 5: C1-C2-C3-C4 59°; C2-C3-N5-C6 -153°; C3-N5-C6-O7 -5°; N5-C6-C8-C9 -131°; C8-C9-N10-O11 55°; hydrogen bond N10-H···O7 2.13 Å | 10.8

### CC[C@H](C)O[C@](NC(C)=O)(Nc1nnsc1N)c1cncs1

- 1: C1-C2-C3-C4 -64°; C2-C3-O5-C6 -115°; C3-O5-C6-N7 -55°; O5-C6-N7-C8 -72°; C6-N7-C8-C9 -161°; hydrogen bond N11-H···O10 2.22 Å | 0.0
- 2: C1-C2-C3-C4 -173°; C2-C3-O5-C6 -137°; C3-O5-C6-N7 141°; O5-C6-N7-C8 -176°; C6-N7-C8-C9 -173°; hydrogen bond N17-H···O10 1.94 Å | 2.2
- 3: C1-C2-C3-C4 60°; C2-C3-O5-C6 -112°; C3-O5-C6-N7 61°; O5-C6-N7-C8 -96°; C6-N7-C8-C9 -178°; hydrogen bond N11-H···O10 1.93 Å; hydrogen bond N17-H···O5 2.00 Å | 6.7
- 4: C1-C2-C3-C4 -66°; C2-C3-O5-C6 -110°; C3-O5-C6-N7 -70°; O5-C6-N7-C8 -166°; C6-N7-C8-C9 173°; hydrogen bond N11-H···O10 2.14 Å; hydrogen bond N17-H···O5 2.09 Å | 13.5
- 5: C1-C2-C3-C4 -176°; C2-C3-O5-C6 -156°; C3-O5-C6-N7 173°; O5-C6-N7-C8 -174°; C6-N7-C8-C9 -30°; hydrogen bond N17-H···O10 2.03 Å | 17.2